# Enthalpies of homolysis of C1CCOCOCC1 (computed, isolated molecules, 298.15 K, machine-learned potential, ±0.5 kcal/mol)

bond	radicals formed	enthalpy of homolysis (kcal/mol)
C-H	[CH]1CCOCOCC1 + [H]	97.6
C-H	[CH]1CCCCOCO1 + [H]	97.2
C-H	[CH]1OCCCCCO1 + [H]	97.0
C-H	[CH]1CCCOCOC1 + [H]	96.7